**Electron affinities of radicals (calculated, gas phase, 298.15 K, machine-learned potential, ±0.02 eV)**

radical,anion,electron affinity (eV)
[CH2]C(=O)Oc1ccncc1,[CH2-]C(=O)Oc1ccncc1,2.476
[CH2]C(=O)c1cc(-c2ccccc2)ccn1,[CH2-]C(=O)c1cc(-c2ccccc2)ccn1,2.081
[CH2]C(=O)c1cc(C#N)ccn1,[CH2-]C(=O)c1cc(C#N)ccn1,2.452
[CH2]C(=O)c1cc(C(C)(C)C)ccn1,[CH2-]C(=O)c1cc(C(C)(C)C)ccn1,2.006
[CH2]C(=O)c1cc(C)ccn1,[CH2-]C(=O)c1cc(C)ccn1,1.982
[CH2]C(=O)c1cc(CN)ccn1,[CH2-]C(=O)c1cc(CN)ccn1,2.065
CC(=O)c1cc(C[NH])ccn1,CC(=O)c1cc(C[NH-])ccn1,1.466
[CH2]C(=O)c1cc(CO)ccn1,[CH2-]C(=O)c1cc(CO)ccn1,2.120
CC(=O)c1cc(C[O])ccn1,CC(=O)c1cc(C[O-])ccn1,2.583
[CH2]C(=O)c1cc(Cl)ccn1,[CH2-]C(=O)c1cc(Cl)ccn1,2.235